Calculated electron affinities of radicals (gas phase, 298.15 K, from a machine-learned potential, ±0.5 kcal/mol):

radical,anion,electron affinity (kcal/mol)
[NH]CCNCC1CC1,[NH-]CCNCC1CC1,22.6
NCC[N]CC1CC1,NCC[N-]CC1CC1,25.7
[NH]c1cc(S)[nH]n1,[NH-]c1cc(S)[nH]n1,35.2
COCNC(=O)[CH]CN,COCNC(=O)[CH-]CN,40.9
O=CC(O)C(=O)[CH]O,O=CC(O)C(=O)[CH-]O,46.1
NC1=N[N]C(S)=C1,Nc1cc(S)[n-]n1,54.3
Nc1cc([S])[nH]n1,Nc1cc([S-])[nH]n1,55.8
CCCC(O)CC[O],CCCC(O)CC[O-],59.1
C=CN1CCOC([O])C1,C=CN1CCOC([O-])C1,60.7
O=C[C](O)C(=O)CO,O=C[C-](O)C(=O)CO,62.5
CCCC([O])CCO,CCCC([O-])CCO,62.7
Oc1ccncc1[S],Oc1ccncc1[S-],66.2
COC[N]C(=O)CCN,COC[N-]C(=O)CCN,69.5
[O]c1ccncc1S,[O-]c1ccncc1S,70.4
[O]C(C=O)C(=O)CO,O=CC([O-])C(=O)CO,77.7
N#CNC(=O)[N]CF,N#CNC(=O)[N-]CF,86.4
N#C[N]C(=O)NCF,N#C[N-]C(=O)NCF,93.0